Reaction enthalpies from bond strengths (calculated, isolated molecules, 298.15 K, bond dissociation enthalpies in kJ/mol, from a machine-learned potential, ±2 kJ/mol)

ClCCc1cccs1 + S (hydrogen sulfide) → SC(Cl)Cc1cccs1 + [H][H] (hydrogen)
Broken: C-H in ClCCc1cccs1 409.8, S-H in S (hydrogen sulfide) 380.5
Formed: C-S in SC(Cl)Cc1cccs1 297.6, H-H in [H][H] (hydrogen) 435.4
ΔH = 790.3 - 733.0 = 57.3 kJ/mol